**Computed interaction energies (isolated molecules, molecules kept rigid in the shapes that they have in contact, zero with the same shapes far apart, machine-learned potential, ±0.4 kJ/mol)**

CSCCN and O=c1cccc[nH]1, N···H

distance (Å)  interaction energy (kJ/mol)
1.51          -25
1.71          -47
1.91          -52
2.11          -49
2.31          -43
2.61          -34
2.91          -25
3.41          -15
3.91          -10
4.91          -4
5.91          -2
7.91          -1

NCCC(=O)Cl and N, N···H

distance (Å)  interaction energy (kJ/mol)
1.89          -9
2.09          -18
2.29          -20
2.49          -19
2.69          -17
2.99          -13
3.29          -9
3.79          -5
4.29          -3
5.29          -1
6.29          0
8.29          0

C[C@@H]1COC1=O and Clc1ccccc1, C···C

distance (Å)  interaction energy (kJ/mol)
2.92          -11
3.12          -21
3.32          -23
3.52          -21
3.72          -19
4.02          -15
4.32          -11
4.82          -7
5.32          -5
6.32          -2
7.32          -1
9.32          -1

BC[Si](C)(C)C and CC=O, Si···O

distance (Å)  interaction energy (kJ/mol)
3.26          -10
3.46          -17
3.66          -18
3.86          -17
4.06          -15
4.36          -12
4.66          -9
5.16          -6
5.66          -4
6.66          -2
7.66          -1
9.66          0

CC(=O)[N+](=O)[O-] and c1ccoc1, C···O

distance (Å)  interaction energy (kJ/mol)
2.50          -10
2.70          -21
2.90          -24
3.10          -23
3.30          -20
3.60          -15
3.90          -11
4.40          -6
4.90          -4
5.90          -2
6.90          -1
8.90          0

CS[C@@H](Br)CO and F, O···H

distance (Å)  interaction energy (kJ/mol)
1.28          -2
1.48          -35
1.68          -42
1.88          -38
2.08          -32
2.38          -23
2.68          -16
3.18          -8
3.68          -5
4.68          -2
5.68          -1
7.68          0